Calculated geometry (isolated molecules, Å, at the energy minimum)

C#CC[C@@H](Br)COC(F)(F)F, C6H6BrF3O

17
C#CC[C@@H](Br)COC(F)(F)F
C 1.332 -2.092 -1.629
C 0.251 -1.672 -1.305
C -1.044 -1.137 -0.896
C -1.088 -0.714 0.568
Br -0.899 -2.253 1.741
C -0.001 0.261 0.953
O -0.217 1.425 0.134
C 0.677 2.409 0.304
F 0.688 2.876 1.557
F 1.925 2.020 0.028
F 0.359 3.400 -0.507
H 2.281 -2.469 -1.918
H -1.825 -1.875 -1.076
H -1.275 -0.256 -1.498
H -2.065 -0.296 0.796
H -0.082 0.532 2.004
H 0.981 -0.160 0.745

Rotational constants (GHz): 1.276, 0.393, 0.339

C#CC[C@@H](Br)Cc1ccc(Cl)cc1, C11H10BrCl

23
C#CC[C@@H](Br)Cc1ccc(Cl)cc1
C -2.084 -2.465 1.823
C -1.423 -2.329 0.824
C -0.585 -2.160 -0.362
C 0.870 -1.911 0.028
Br 1.933 -1.887 -1.614
C 1.104 -0.641 0.844
C 0.608 0.628 0.206
C 1.446 1.403 -0.595
C 0.985 2.566 -1.201
C -0.331 2.957 -1.000
Cl -0.915 4.405 -1.749
C -1.185 2.211 -0.200
C -0.707 1.051 0.400
H -2.678 -2.593 2.694
H -0.643 -3.054 -0.981
H -0.950 -1.324 -0.960
H 1.256 -2.766 0.578
H 0.592 -0.792 1.798
H 2.170 -0.564 1.055
H 2.470 1.094 -0.750
H 1.636 3.164 -1.821
H -2.203 2.537 -0.048
H -1.369 0.470 1.029

Rotational constants (GHz): 0.747, 0.291, 0.228